Computed electron affinities of radicals (isolated molecules, 298.15 K, from a machine-learned potential, ±3 kJ/mol):

radical: anion; electron affinity (kJ/mol)
[CH2]C(=O)Nc1ccc2ccc([N+](=O)[O-])nc2c1: [CH2-]C(=O)Nc1ccc2ccc([N+](=O)[O-])nc2c1; 241.6
CC(=O)[N]c1ccc2ccc([N+](=O)[O-])nc2c1: CC(=O)[N-]c1ccc2ccc([N+](=O)[O-])nc2c1; 318.3